**Isomers of C7H12FNOSi, computed (gas phase, 298.15 K, machine-learned potential, ±2 kJ/mol)**

isomer	ΔH relative to the lowest isomer listed (kJ/mol)
C[Si](C)(C)c1cc(CF)no1	0
C[Si](C)(C)c1oncc1CF	2